Conformers, computed (isolated molecules, atoms numbered as in the SMILES, hydrogens last, ±0.1 kcal/mol):

CC(=O)NCOC(=S)CCN

conformer: shape | relative energy (kcal/mol)
1: C1-C2-N4-C5 -165°; C2-N4-C5-O6 70°; N4-C5-O6-C7 69°; C5-O6-C7-S8 8°; O6-C7-C9-C10 99° | 0.00
2: C1-C2-N4-C5 174°; C2-N4-C5-O6 -86°; N4-C5-O6-C7 -74°; C5-O6-C7-S8 1°; O6-C7-C9-C10 74° | 1.32
3: C1-C2-N4-C5 173°; C2-N4-C5-O6 -73°; N4-C5-O6-C7 166°; C5-O6-C7-S8 8°; O6-C7-C9-C10 90° | 2.21
4: C1-C2-N4-C5 -177°; C2-N4-C5-O6 81°; N4-C5-O6-C7 179°; C5-O6-C7-S8 -3°; O6-C7-C9-C10 -84° | 3.64
5: C1-C2-N4-C5 175°; C2-N4-C5-O6 -83°; N4-C5-O6-C7 177°; C5-O6-C7-S8 3°; O6-C7-C9-C10 79° | 3.87

O=C(Nc1ncon1)C1CCCC1

1: O1-C2-N3-C4 -180°; C2-N3-C4-N5 179°; O1-C2-C9-C10 -16° | 0.00
2: O1-C2-N3-C4 175°; C2-N3-C4-N5 -176°; O1-C2-C9-C10 100° | 0.33
3: O1-C2-N3-C4 -178°; C2-N3-C4-N5 -5°; O1-C2-C9-C10 101° | 1.36
4: O1-C2-N3-C4 179°; C2-N3-C4-N5 -1°; O1-C2-C9-C10 99° | 1.67
5: O1-C2-N3-C4 -4°; C2-N3-C4-N5 -174°; O1-C2-C9-C10 102° | 2.21